A distorted molecule: computed positions (Å), relaxed positions (Å), forces (kJ/mol/Å, ±0.9) and work on the way back, half of force times distance (kJ/mol); atoms in the order of the SMILES, hydrogens last

## O=[N+]([O-])CC[N+](=O)[O-]

atom	x (Å)	y (Å)	z (Å)	x0 (Å)	y0 (Å)	z0 (Å)	Fx (kJ/mol/Å)	Fy (kJ/mol/Å)	Fz (kJ/mol/Å)	work (kJ/mol)
O1	1.435	0.380	1.348	1.463	0.427	1.287	36.3	-69.2	-129.3	2.8
N2	1.552	-0.434	0.411	1.507	-0.447	0.438	-236.0	117.5	104.9	6.0
O3	2.295	-1.369	0.372	2.299	-1.368	0.399	94.4	-54.6	-20.7	-0.1
C4	0.482	-0.371	-0.760	0.522	-0.382	-0.691	127.5	100.3	306.8	12.6
C5	-0.607	0.602	-0.460	-0.563	0.623	-0.437	402.3	279.5	215.7	14.3
N6	-1.393	0.206	0.698	-1.466	0.208	0.684	-282.5	-67.1	99.3	9.5
O7	-1.475	-0.954	1.078	-1.398	-0.945	1.078	145.9	-64.1	-64.7	5.3
O8	-2.169	1.027	1.153	-2.225	1.062	1.100	42.6	135.6	-18.4	1.7
H9	0.189	-1.365	-0.793	0.146	-1.390	-0.815	-67.4	-165.6	-39.2	4.0
H10	1.108	-0.079	-1.527	1.101	-0.100	-1.568	72.6	50.0	-196.8	3.3
H11	-0.126	1.722	-0.175	-0.182	1.600	-0.165	-146.0	-305.4	-87.7	22.3
H12	-1.182	0.639	-1.305	-1.205	0.712	-1.310	-189.6	43.0	-169.8	4.2

Sum of the work: 85.7 kJ/mol. Energy above the relaxed shape: 91.4 kJ/mol